Bond strengths of CC(=O)Oc1c[nH]c(C=O)n1, calculated (gas phase, 298.15 K, from a machine-learned potential, ±2 kJ/mol)

bond: radicals formed | bond dissociation enthalpy (kJ/mol)
C-C: methyl radical ([CH3]) + O=[C]Oc1c[nH]c(C=O)n1 | 400
C-O: acetyl radical (C[C]=O) + [O]c1c[nH]c(C=O)n1 | 308
C-O: CC([O])=O + O=Cc1n[c]c[nH]1 | 442
C-C: CC(=O)Oc1c[nH][c]n1 + formyl radical ([CH]=O) | 445
C-H: [CH2]C(=O)Oc1c[nH]c(C=O)n1 + hydrogen atom ([H]) | 411
C-H: CC(=O)Oc1[c][nH]c(C=O)n1 + hydrogen atom ([H]) | 508
N-H: CC(=O)OC1=C[N]C(C=O)=N1 + hydrogen atom ([H]) | 409
C-H: CC(=O)Oc1c[nH]c([C]=O)n1 + hydrogen atom ([H]) | 394